# Enthalpies of isomers (computed, isolated molecules, 298.15 K, machine-learned potential, ±0.9 kJ/mol)

## C11H11F3O3

{"isomer": "COc1ccc(/C=C\\[C@@H](O)OC(F)(F)F)cc1", "relative_enthalpy_kj_per_mol": 7}
{"isomer": "COc1ccc(/C=C/[C@@H](O)OC(F)(F)F)cc1", "relative_enthalpy_kj_per_mol": 0}

## C9H10O2

{"isomer": "C=C[C@@H](C=O)O/C=C/C#CC", "relative_enthalpy_kj_per_mol": 0}
{"isomer": "C=C[C@@H](C=O)O/C=C\\C#CC", "relative_enthalpy_kj_per_mol": 2}

## C4H9NS

{"isomer": "CC[N@@]1C[C@H]1S", "relative_enthalpy_kj_per_mol": 1}
{"isomer": "CC[N@@]1C[C@@H]1S", "relative_enthalpy_kj_per_mol": 0}